Effects of one substituent (computed, isolated molecules, 298.15 K, from a machine-learned potential, ±2 kJ/mol)

Bond dissociation enthalpy

substituent,molecule,product,bond dissociation enthalpy (kJ/mol)
bromo,O=C(CN[N+](=O)[O-])NCBr,O=C([CH]N[N+](=O)[O-])NCBr + [H],356
amino,NCNC(=O)CN[N+](=O)[O-],NCNC(=O)[CH]N[N+](=O)[O-] + [H],361
formyl,O=CCNC(=O)CN[N+](=O)[O-],O=CCNC(=O)[CH]N[N+](=O)[O-] + [H],362
carboxy,O=C(O)CNC(=O)CN[N+](=O)[O-],O=C(O)CNC(=O)[CH]N[N+](=O)[O-] + [H],363
methoxycarbonyl,COC(=O)CNC(=O)CN[N+](=O)[O-],COC(=O)CNC(=O)[CH]N[N+](=O)[O-] + [H],363
methoxy,COCNC(=O)CN[N+](=O)[O-],COCNC(=O)[CH]N[N+](=O)[O-] + [H],365
methylsulfonyl,CS(=O)(=O)CNC(=O)CN[N+](=O)[O-],CS(=O)(=O)CNC(=O)[CH]N[N+](=O)[O-] + [H],368
H,CNC(=O)CN[N+](=O)[O-],CNC(=O)[CH]N[N+](=O)[O-] + [H],370

substituent,molecule,product,bond dissociation enthalpy (kJ/mol)
H,CSSCc1ccc([N+](=O)[O-])cc1,CSS[CH]c1ccc([N+](=O)[O-])cc1 + [H],357
fluoro,O=[N+]([O-])c1ccc(CSSCF)cc1,O=[N+]([O-])c1ccc([CH]SSCF)cc1 + [H],358
carboxy,O=C(O)CSSCc1ccc([N+](=O)[O-])cc1,O=C(O)CSS[CH]c1ccc([N+](=O)[O-])cc1 + [H],358
propynyl,CC#CCSSCc1ccc([N+](=O)[O-])cc1,CC#CCSS[CH]c1ccc([N+](=O)[O-])cc1 + [H],360
tert-butyl,CC(C)(C)CSSCc1ccc([N+](=O)[O-])cc1,CC(C)(C)CSS[CH]c1ccc([N+](=O)[O-])cc1 + [H],360
2-thienyl,O=[N+]([O-])c1ccc(CSSCc2cccs2)cc1,O=[N+]([O-])c1ccc([CH]SSCc2cccs2)cc1 + [H],360
methylsulfonyl,CS(=O)(=O)CSSCc1ccc([N+](=O)[O-])cc1,CS(=O)(=O)CSS[CH]c1ccc([N+](=O)[O-])cc1 + [H],367

Proton affinity

substituent,molecule,product,proton affinity (kJ/mol)
cyano,C=COC(=O)CC#N,C=C[OH+]C(=O)CC#N,689
trifluoromethyl,C=COC(=O)CC(F)(F)F,C=C[OH+]C(=O)CC(F)(F)F,703
fluoro,C=COC(=O)CF,C=C[OH+]C(=O)CF,709
chloro,C=COC(=O)CCl,C=C[OH+]C(=O)CCl,714
difluoromethyl,C=COC(=O)CC(F)F,C=C[OH+]C(=O)CC(F)F,719
hydroxy,C=COC(=O)CO,C=C[OH+]C(=O)CO,735
fluoromethyl,C=COC(=O)CCF,C=C[OH+]C(=O)CCF,746
propynyl,C=COC(=O)CC#CC,C=C[OH+]C(=O)CC#CC,752
phenoxy,C=COC(=O)COc1ccccc1,C=C[OH+]C(=O)COc1ccccc1,754
methoxy,C=COC(=O)COC,C=C[OH+]C(=O)COC,758
propargyl,C#CCCC(=O)OC=C,C#CCCC(=O)[OH+]C=C,762
2-furyl,C=COC(=O)Cc1ccco1,C=C[OH+]C(=O)Cc1ccco1,766